Computed vibrations of N#CCc1cc(-c2ccncc2)[nH]n1, C10H8N4 (gas phase, harmonic)

Frequencies (harmonic, cm-1): 21, 46, 75, 85, 136, 216, 296, 320, 342, 353, 381, 444, 496, 525, 556, 665, 675, 684, 698, 751, 763, 819, 842, 880, 950, 952, 981, 995, 1005, 1006, 1010, 1090, 1095, 1109, 1187, 1215, 1233, 1244, 1251, 1307, 1336, 1360, 1432, 1448, 1470, 1486, 1502, 1534, 1598, 1616, 1660, 2303, 3064, 3116, 3175, 3180, 3193, 3205, 3266, 3672
Zero-point energy: 4.545 eV
Entropy at 298.15 K (vibrations below 60 cm^-1 counted as 60): 448.9 J/(mol K)
Rotational constants (GHz): 1.816, 0.342, 0.291